Proton affinities, computed (gas phase, 298.15 K, ±0.018 eV)

**COCCS**

ion formed	atom	proton affinity (eV)
C[OH+]CCS	O	8.531
COCC[SH2+]	S	8.433

**OC1CCC(Br)C1**

ion formed	atom	proton affinity (eV)
[OH2+]C1CCC(Br)C1	O	8.521